A distorted molecule, calculated positions (Å), relaxed positions (Å), forces (eV/Å, ±0.009) and work on the way back, half of force times distance (eV). Atoms in the order of the SMILES, hydrogens last

## NC(=O)/C=C(\CC(=O)O)C1CC1

23
positions, relaxed positions, forces, work
N -0.476 -1.598 -2.797 -0.414 -1.645 -2.907 7.087 1.812 -5.180 0.462
C 0.494 -0.796 -2.049 0.324 -0.918 -2.039 -11.948 -4.670 3.774 1.319
O 1.449 -0.333 -2.467 1.400 -0.434 -2.387 5.769 2.190 -2.353 -0.346
C -0.317 -0.721 -0.736 -0.256 -0.790 -0.688 3.659 4.801 1.647 -0.015
C -0.003 0.367 0.177 0.050 0.177 0.193 -3.328 -9.072 -1.980 0.758
C 0.977 1.232 -0.097 1.041 1.283 -0.067 3.840 7.674 0.983 0.333
C 2.420 0.750 0.563 2.415 0.867 0.450 -8.111 3.971 -0.783 0.297
O 2.710 1.089 1.629 2.829 1.200 1.528 1.824 0.262 3.721 -0.065
O 3.014 0.243 -0.338 3.113 0.082 -0.369 7.787 -4.362 -3.794 0.795
C -0.523 0.297 1.514 -0.566 0.247 1.540 0.331 -1.014 1.795 0.042
C -1.913 0.726 1.508 -1.895 0.951 1.698 -1.811 14.830 -0.071 1.645
C -1.864 -0.516 1.899 -1.782 -0.529 1.936 5.032 0.175 6.670 0.329
H 0.045 -1.826 -3.747 -0.062 -1.780 -3.838 -2.217 0.084 2.324 0.015
H -1.256 -2.095 -2.541 -1.318 -1.999 -2.664 -1.522 -1.028 1.051 -0.067
H -1.080 -1.422 -0.496 -0.979 -1.545 -0.407 -0.126 -0.547 -0.125 0.022
H 0.708 2.222 0.602 0.742 2.164 0.495 0.887 -2.021 -1.922 0.177
H 1.140 1.599 -1.176 1.101 1.515 -1.127 -0.283 -0.886 1.751 0.086
H 2.785 -0.119 -1.193 2.578 -0.106 -1.170 -1.616 0.425 -0.296 0.167
H 0.174 0.439 2.445 0.156 0.452 2.320 -1.485 0.238 -2.184 0.151
H -1.839 1.809 2.455 -2.021 1.605 2.547 -1.335 -3.150 -2.477 0.329
H -2.384 1.252 0.508 -2.387 1.267 0.790 1.200 -1.965 2.641 0.356
H -2.150 -1.155 1.317 -2.242 -1.182 1.211 -3.100 -7.350 -5.956 0.557
H -1.740 -0.748 2.924 -1.826 -0.884 2.954 -0.533 -0.397 0.764 0.061

Sum of the work: 7.408 eV. Energy above the relaxed shape: 7.899 eV